# Isomers of C12H18N2O4S (computed, gas phase, 298.15 K, machine-learned potential, ±1.2 kJ/mol)

| isomer | ΔH relative to the lowest isomer listed (kJ/mol) |
| --- | --- |
| COc1cc(N(N)/C=C\CCO)cc(S(C)(=O)=O)c1 | 8.9 |
| COc1cc(N(N)/C=C/CCO)cc(S(C)(=O)=O)c1 | 0.0 |